Enthalpies of isomers of C7H10O3, computed (gas phase, 298.15 K, machine-learned potential, ±1.9 kJ/mol):

isomer	enthalpy above the lowest of these (kJ/mol)
C=C[C@@H](O/C=C\O)[C@@H]1CO1	288
C=C[C@@H](O/C=C\O)C(C)=O	179
C=CO[C@@H](C=C)C(=O)OC	156
C=CCO/C=C/OC(C)=O	152
C=C[C@@H](O)O/C=C/C(C)=O	139
C=CCO/C=C/C(=O)OC	134
C=CO[C@@H](C=C)OC(C)=O	117
C=C[C@@H](O/C=C\C)C(=O)O	111
C=CO[C@@H](C=C)CC(=O)O	98
COC(=O)/C=C\CC(C)=O	37
CC(=O)C/C=C\OC(C)=O	31
CC(=O)C/C=C/CC(=O)O	0